Distorted molecules: calculated positions (Å) and forces (eV/Å, ±0.009); atoms in the order of the SMILES, hydrogens last

## COC(=O)C=C=CN(C)C

Energy above the relaxed shape: 9.245 eV

21
positions, forces
C 0.057 -0.416 -3.622 -1.134 -3.472 -6.074
O 0.107 -0.086 -2.323 1.829 1.863 1.368
C 1.273 0.619 -2.084 -4.049 0.624 6.213
O 2.121 0.923 -2.772 4.562 0.455 -6.116
C 1.405 1.220 -0.696 -5.290 -3.889 -1.948
C 0.413 1.002 0.105 -4.222 -1.259 4.924
C -0.684 0.769 0.962 1.087 2.770 -1.867
N -1.179 -0.251 1.797 8.886 -5.569 -12.445
C -1.530 0.079 2.915 14.857 -10.732 15.256
C 0.274 -1.545 1.853 -8.738 -0.885 -7.352
H -0.114 0.337 -4.529 1.117 -0.562 2.498
H -0.863 -1.012 -3.800 0.260 0.222 0.654
H 0.859 -1.221 -3.953 -1.028 2.016 0.688
H 2.232 1.707 -0.535 4.317 2.491 1.008
H -1.419 1.627 1.124 1.154 -0.686 -0.903
H -1.902 -0.937 3.461 0.746 2.026 -0.619
H -0.640 0.486 3.831 -2.290 -0.438 -2.482
H -2.236 0.483 2.887 -18.325 12.141 0.194
H 0.341 -1.560 0.658 -0.264 -1.056 2.812
H 0.948 -0.982 2.123 6.855 5.328 3.593
H -0.177 -2.265 2.450 -0.328 -1.389 0.598

## O=NOc1cccc(CF)c1

Energy above the relaxed shape: 1.451 eV

17
positions, forces
O 0.372 -3.568 2.706 0.258 -2.303 1.172
N 0.375 -2.465 2.429 0.044 1.769 -0.149
O -0.099 -2.352 1.070 -0.469 -1.332 -0.439
C -0.257 -1.100 0.668 1.398 3.665 -1.235
C -0.867 -0.088 1.438 -1.040 -8.231 4.575
C -0.947 1.122 1.070 -1.701 7.342 -1.275
C -0.471 1.492 -0.156 1.173 4.135 -2.918
C 0.213 0.640 -0.994 0.019 -1.407 1.328
C 0.763 1.047 -2.319 3.336 1.395 3.805
F 1.311 0.025 -2.939 0.885 -2.082 -1.478
C 0.411 -0.664 -0.496 -0.854 -1.099 -0.581
H -1.340 -0.464 2.421 0.747 0.800 -1.551
H -1.499 1.949 1.588 0.645 -1.238 0.031
H -0.483 2.639 -0.541 -0.397 -2.703 1.179
H 0.028 1.450 -2.859 -2.781 1.685 -2.413
H 1.603 1.810 -2.143 -1.269 -0.718 -0.293
H 0.913 -1.419 -1.105 0.007 0.323 0.242